Electron affinities of radicals (calculated, gas phase, 298.15 K, machine-learned potential, ±2 kJ/mol)

radical	anion	electron affinity (kJ/mol)
[CH2]S(=O)(=O)c1ccnc(C(C)(C)C)c1	[CH2-]S(=O)(=O)c1ccnc(C(C)(C)C)c1	255.5